# Bond strengths, computed (isolated molecules, 298.15 K, from a machine-learned potential, ±0.02 eV)

## CSCSCC(C)C

bond  radicals formed                         bond dissociation enthalpy (eV)
C-S   C[S] + [CH2]SCC(C)C                     2.882
C-S   [CH2]SC + CC(C)C[S]                     2.907
C-S   [CH3] (methyl radical) + CC(C)CSC[S]    3.211
C-S   CSC[S] + [CH2]C(C)C                     3.247
C-C   [CH2]SCSC + C[CH]C (isopropyl radical)  3.539
C-C   C[CH]CSCSC + [CH3] (methyl radical)     3.775
C-H   CS[CH]SCC(C)C + [H] (hydrogen atom)     3.895
C-H   CSCS[CH]C(C)C + [H] (hydrogen atom)     4.082
C-H   [CH2]SCSCC(C)C + [H] (hydrogen atom)    4.093
C-H   CSCSC[C](C)C + [H] (hydrogen atom)      4.127
C-H   [CH2]C(C)CSCSC + [H] (hydrogen atom)    4.411

## CSCSCC(F)(F)F

bond  radicals formed                          bond dissociation enthalpy (eV)
C-S   C[S] + [CH2]SCC(F)(F)F                   2.964
C-S   [CH2]SC + FC(F)(F)C[S]                   2.974
C-S   [CH3] (methyl radical) + FC(F)(F)CSC[S]  3.277
C-S   CSC[S] + [CH2]C(F)(F)F                   3.280
C-H   CS[CH]SCC(F)(F)F + [H] (hydrogen atom)   3.958
C-C   [CH2]SCSC + F[C](F)F                     4.017
C-H   [CH2]SCSCC(F)(F)F + [H] (hydrogen atom)  4.111
C-H   CSCS[CH]C(F)(F)F + [H] (hydrogen atom)   4.138
C-F   CSCSC[C](F)F + [F] (fluorine atom)       5.464